Enthalpies of isomers (calculated, gas phase, 298.15 K)

C7H11NO2 (±0.8 kJ/mol)

isomer	enthalpy above the lowest of these (kJ/mol)
CC(C)[C@H]1C(=O)N[C@@H]1C=O	0
CC(C)[C@H]1C(=O)N[C@H]1C=O	6

C7H7F3N2O4 (±1.1 kJ/mol)

isomer	enthalpy above the lowest of these (kJ/mol)
O/N=C\NCc1oc(O)cc1OC(F)(F)F	0
O/N=C/NCc1oc(O)cc1OC(F)(F)F	13

C12H14S (±1 kJ/mol)

isomer	enthalpy above the lowest of these (kJ/mol)
CS/C=C/[C@H]1C[C@@H]1c1ccccc1	0
CS/C=C\[C@H]1C[C@@H]1c1ccccc1	1
CS/C=C\[C@H]1C[C@H]1c1ccccc1	2
CS/C=C/[C@H]1C[C@H]1c1ccccc1	4

C10H7ClO2 (±2 kJ/mol)

isomer	enthalpy above the lowest of these (kJ/mol)
O=c1cc(CCl)oc2ccccc12	0
O=C=C(C=O)Cc1ccc(Cl)cc1	71
O=C(O)C=C=Cc1ccc(Cl)cc1	72
O=C(O)CC#Cc1ccc(Cl)cc1	82
O=C(O)[C@H]1C=C1c1ccc(Cl)cc1	136